## Effects of one substituent (computed, gas phase, 298.15 K, machine-learned potential, ±0.5 kcal/mol)

### Bond dissociation enthalpy

substituent: molecule, product, bond dissociation enthalpy (kcal/mol)
bromo: O=C1CC(Br)CN1, O=C1CC(Br)[CH]N1 + [H], 88.6
nitro: O=C1CC([N+](=O)[O-])CN1, O=C1CC([N+](=O)[O-])[CH]N1 + [H], 90.9
tert-butyl: CC(C)(C)C1CNC(=O)C1, CC(C)(C)C1[CH]NC(=O)C1 + [H], 92.2
methoxy: COC1CNC(=O)C1, COC1[CH]NC(=O)C1 + [H], 93.1
vinyl: C=CC1CNC(=O)C1, C=CC1[CH]NC(=O)C1 + [H], 93.1
aminomethyl: NCC1CNC(=O)C1, NCC1[CH]NC(=O)C1 + [H], 93.5
dimethylamino: CN(C)C1CNC(=O)C1, CN(C)C1[CH]NC(=O)C1 + [H], 93.6
ethynyl: C#CC1CNC(=O)C1, C#CC1[CH]NC(=O)C1 + [H], 94.2

substituent: molecule, product, bond dissociation enthalpy (kcal/mol)
vinyl: C=CCC(=O)NO, C=CCC(=O)[N]O + [H], 85.2
cyanomethyl: N#CCCC(=O)NO, N#CCCC(=O)[N]O + [H], 85.3
benzyl: O=C(CCc1ccccc1)NO, O=C(CCc1ccccc1)[N]O + [H], 86.1
phenyl: O=C(Cc1ccccc1)NO, O=C(Cc1ccccc1)[N]O + [H], 86.2
2-thienyl: O=C(Cc1cccs1)NO, O=C(Cc1cccs1)[N]O + [H], 86.9
oxiranyl: O=C(CC1CO1)NO, O=C(CC1CO1)[N]O + [H], 87.2
methoxy: COCC(=O)NO, COCC(=O)[N]O + [H], 88.0
acetyl: CC(=O)CC(=O)NO, CC(=O)CC(=O)[N]O + [H], 88.4

### Hydration of the carbonyl group with O

substituent: molecule, product, reaction enthalpy (kcal/mol)
amino: N#Cc1cccc(C(=O)CN)c1, N#Cc1cccc(C(O)(O)CN)c1, -8.4
mercapto: N#Cc1cccc(C(=O)CS)c1, N#Cc1cccc(C(O)(O)CS)c1, -8.1
aminomethyl: N#Cc1cccc(C(=O)CCN)c1, N#Cc1cccc(C(O)(O)CCN)c1, -7.6
acetamido: CC(=O)NCC(=O)c1cccc(C#N)c1, CC(=O)NCC(O)(O)c1cccc(C#N)c1, -7.2
methylthio: CSCC(=O)c1cccc(C#N)c1, CSCC(O)(O)c1cccc(C#N)c1, -6.7
ethynyl: C#CCC(=O)c1cccc(C#N)c1, C#CCC(O)(O)c1cccc(C#N)c1, -6.3
cyclopropyl: N#Cc1cccc(C(=O)CC2CC2)c1, N#Cc1cccc(C(O)(O)CC2CC2)c1, -5.7
ethyl: CCCC(=O)c1cccc(C#N)c1, CCCC(O)(O)c1cccc(C#N)c1, -4.0